## Calculated isomers (gas phase, 298.15 K)

### C7H11FO2S (±0.5 kcal/mol)

{"isomer": "C=C[C@@H](O/C=C\\CF)[S@](C)=O", "delta_h_relative_to_the_lowest_isomer_listed_kcal_per_mol": 46.9}
{"isomer": "C=C[C@@H](CF)OC(=O)CSC", "delta_h_relative_to_the_lowest_isomer_listed_kcal_per_mol": 2.0}
{"isomer": "CS(=O)(=O)[C@@H]1C=CCC[C@H]1F", "delta_h_relative_to_the_lowest_isomer_listed_kcal_per_mol": 0.0}

### C11H14BrF2N3O5S (±0.3 kcal/mol)

{"isomer": "CCO[C@@H](SC)[C@@](C)(O/N=C(\\C(=O)O)c1nnc(Br)o1)C(F)F", "delta_h_relative_to_the_lowest_isomer_listed_kcal_per_mol": 1.4}
{"isomer": "CCO[C@@H](SC)[C@](C)(O/N=C(\\C(=O)O)c1nnc(Br)o1)C(F)F", "delta_h_relative_to_the_lowest_isomer_listed_kcal_per_mol": 1.3}
{"isomer": "CCO[C@@H](SC)[C@](C)(O/N=C(/C(=O)O)c1nnc(Br)o1)C(F)F", "delta_h_relative_to_the_lowest_isomer_listed_kcal_per_mol": 0.3}
{"isomer": "CCO[C@@H](SC)[C@@](C)(O/N=C(/C(=O)O)c1nnc(Br)o1)C(F)F", "delta_h_relative_to_the_lowest_isomer_listed_kcal_per_mol": 0.0}

### C15H20 (±0.2 kcal/mol)

{"isomer": "CC(C)C/C=C\\c1cccc(C2CC2)c1", "delta_h_relative_to_the_lowest_isomer_listed_kcal_per_mol": 1.8}
{"isomer": "CC(C)C/C=C/c1cccc(C2CC2)c1", "delta_h_relative_to_the_lowest_isomer_listed_kcal_per_mol": 0.0}

### C8H13BN2O4 (±0.2 kcal/mol)

{"isomer": "OB(O)[C@@H]1CC[C@@H](COc2cnon2)C1", "delta_h_relative_to_the_lowest_isomer_listed_kcal_per_mol": 0.4}
{"isomer": "OB(O)[C@@H]1CC[C@H](COc2cnon2)C1", "delta_h_relative_to_the_lowest_isomer_listed_kcal_per_mol": 0.0}

### C6H12O4S (±0.5 kcal/mol)

{"isomer": "CS(=O)(=O)[C@@H]1OC[C@H]1CCO", "delta_h_relative_to_the_lowest_isomer_listed_kcal_per_mol": 16.7}
{"isomer": "CS(=O)(=O)[C@@H]1CCOCCO1", "delta_h_relative_to_the_lowest_isomer_listed_kcal_per_mol": 12.1}
{"isomer": "CS(=O)(=O)[C@@H]1C[C@H](CO)CO1", "delta_h_relative_to_the_lowest_isomer_listed_kcal_per_mol": 0.0}

### C14H23F3N2O3 (±0.3 kcal/mol)

{"isomer": "O/N=C/O[C@@]1(C(F)(F)F)CNC[C@H](OCC2CCCCC2)C1", "delta_h_relative_to_the_lowest_isomer_listed_kcal_per_mol": 5.5}
{"isomer": "O/N=C/O[C@@]1(C(F)(F)F)CNC[C@@H](OCC2CCCCC2)C1", "delta_h_relative_to_the_lowest_isomer_listed_kcal_per_mol": 1.6}
{"isomer": "O/N=C\\O[C@@]1(C(F)(F)F)CNC[C@H](OCC2CCCCC2)C1", "delta_h_relative_to_the_lowest_isomer_listed_kcal_per_mol": 0.0}
{"isomer": "O/N=C\\O[C@@]1(C(F)(F)F)CNC[C@@H](OCC2CCCCC2)C1", "delta_h_relative_to_the_lowest_isomer_listed_kcal_per_mol": 0.0}

### C8H10O2 (±0.2 kcal/mol)

{"isomer": "O[C@@H]1CC[C@@H]1c1ccco1", "delta_h_relative_to_the_lowest_isomer_listed_kcal_per_mol": 0.7}
{"isomer": "O[C@@H]1CC[C@H]1c1ccco1", "delta_h_relative_to_the_lowest_isomer_listed_kcal_per_mol": 0.0}

### C7H9FO (±0.19 kcal/mol)

{"isomer": "CC(=O)C/C=C\\C=C\\F", "delta_h_relative_to_the_lowest_isomer_listed_kcal_per_mol": 1.3}
{"isomer": "CC(=O)C/C=C\\C=C/F", "delta_h_relative_to_the_lowest_isomer_listed_kcal_per_mol": 0.8}
{"isomer": "CC(=O)C/C=C/C=C/F", "delta_h_relative_to_the_lowest_isomer_listed_kcal_per_mol": 0.6}
{"isomer": "CC(=O)C/C=C/C=C\\F", "delta_h_relative_to_the_lowest_isomer_listed_kcal_per_mol": 0.0}